Computed positions (Å) and forces (eV/Å, ±0.009), a distorted molecule. Atoms in the order of the SMILES, hydrogens last

O=CC[C@H](Br)C(F)F:

Energy above the relaxed shape: 0.368 eV

atom x y z Fx Fy Fz
O1 1.229 -0.585 2.229 0.021 -0.027 0.002
C2 1.378 -1.061 1.132 0.002 0.139 0.060
C3 0.630 -0.600 -0.092 1.871 4.803 3.197
C4 -0.525 0.316 0.240 0.026 0.121 0.081
Br5 -2.025 -0.691 0.952 0.014 -0.009 -0.011
C6 -1.012 1.097 -0.958 -0.008 0.021 0.043
F7 -0.018 1.942 -1.346 0.007 0.012 -0.005
F8 -1.261 0.276 -2.003 0.002 -0.032 -0.023
H9 2.112 -1.865 0.961 0.004 -0.030 -0.001
H10 0.338 -1.361 -0.598 -1.957 -5.065 -3.373
H11 1.350 -0.065 -0.721 0.030 0.083 0.058
H12 -0.251 1.015 1.027 -0.022 -0.014 -0.021
H13 -1.906 1.684 -0.754 0.007 -0.006 -0.008